Enthalpies of homolysis (computed, gas phase, 298.15 K, machine-learned potential, ±0.02 eV)

**CS(=O)(=O)NCS**

bond: radicals formed; enthalpy of homolysis (eV)
- C-H: [CH2]S(=O)(=O)NCS + [H]; 4.515
- N-H: CS(=O)(=O)[N]CS + [H]; 4.343
- C-H: CS(=O)(=O)N[CH]S + [H]; 4.043
- S-H: CS(=O)(=O)NC[S] + [H]; 3.847
- C-N: CS([NH])(=O)=O + [CH2]S; 3.569
- C-S: [CH3] + O=[S](=O)NCS; 3.299
- N-S: C[S](=O)=O + [NH]CS; 3.228
- C-S: [CH2]NS(C)(=O)=O + [SH]; 3.056

**CSCNS(=O)(=O)CC(=O)O**

- O-H: CSCNS(=O)(=O)CC([O])=O + [H]; 4.846
- C-O: CSCNS(=O)(=O)C[C]=O + [OH]; 4.828
- N-H: CSC[N]S(=O)(=O)CC(=O)O + [H]; 4.527
- C-H: CSCNS(=O)(=O)[CH]C(=O)O + [H]; 4.351
- C-H: [CH2]SCNS(=O)(=O)CC(=O)O + [H]; 4.136
- C-H: CS[CH]NS(=O)(=O)CC(=O)O + [H]; 4.097
- C-C: [CH2]S(=O)(=O)NCSC + O=[C]O; 4.046
- C-N: [CH2]SC + [NH]S(=O)(=O)CC(=O)O; 3.739
- N-S: CSC[NH] + O=C(O)C[S](=O)=O; 3.411
- C-S: [CH3] + O=C(O)CS(=O)(=O)NC[S]; 3.279
- C-S: C[S] + [CH2]NS(=O)(=O)CC(=O)O; 3.047
- C-S: CSCN[S](=O)=O + [CH2]C(=O)O; 3.012

**CSCNS(=O)(=O)CC(C)(C)C**

- C-H: [CH2]C(C)(C)CS(=O)(=O)NCSC + [H]; 4.453
- N-H: CSC[N]S(=O)(=O)CC(C)(C)C + [H]; 4.363
- C-H: CSCNS(=O)(=O)[CH]C(C)(C)C + [H]; 4.341
- C-H: [CH2]SCNS(=O)(=O)CC(C)(C)C + [H]; 4.126
- C-H: CS[CH]NS(=O)(=O)CC(C)(C)C + [H]; 4.013
- C-C: [CH2]S(=O)(=O)NCSC + C[C](C)C; 3.814
- C-C: CSCNS(=O)(=O)C[C](C)C + [CH3]; 3.641
- C-N: [CH2]SC + CC(C)(C)CS([NH])(=O)=O; 3.531
- C-S: [CH3] + CC(C)(C)CS(=O)(=O)NC[S]; 3.282
- C-S: CSCN[S](=O)=O + [CH2]C(C)(C)C; 3.218
- N-S: CSC[NH] + CC(C)(C)C[S](=O)=O; 3.184
- C-S: C[S] + [CH2]NS(=O)(=O)CC(C)(C)C; 2.990

**CSCNS(=O)(=O)CC(C)=O**

- N-H: CSC[N]S(=O)(=O)CC(C)=O + [H]; 4.488
- C-H: CSCNS(=O)(=O)[CH]C(C)=O + [H]; 4.295
- C-H: [CH2]C(=O)CS(=O)(=O)NCSC + [H]; 4.174
- C-H: [CH2]SCNS(=O)(=O)CC(C)=O + [H]; 4.139
- C-H: CS[CH]NS(=O)(=O)CC(C)=O + [H]; 4.049
- C-C: CSCNS(=O)(=O)C[C]=O + [CH3]; 3.783
- C-C: [CH2]S(=O)(=O)NCSC + C[C]=O; 3.676
- C-N: [CH2]SC + CC(=O)CS([NH])(=O)=O; 3.657
- N-S: CSC[NH] + CC(=O)C[S](=O)=O; 3.331
- C-S: [CH3] + CC(=O)CS(=O)(=O)NC[S]; 3.288
- C-S: C[S] + [CH2]NS(=O)(=O)CC(C)=O; 2.993
- C-S: CSCN[S](=O)=O + [CH2]C(C)=O; 2.960

**CSCNS(=O)(=O)CC(C)C**

- C-H: [CH2]C(C)CS(=O)(=O)NCSC + [H]; 4.424
- N-H: CSC[N]S(=O)(=O)CC(C)C + [H]; 4.361
- C-H: CSCNS(=O)(=O)[CH]C(C)C + [H]; 4.338
- C-H: [CH2]SCNS(=O)(=O)CC(C)C + [H]; 4.130
- C-H: CSCNS(=O)(=O)C[C](C)C + [H]; 4.101
- C-H: CS[CH]NS(=O)(=O)CC(C)C + [H]; 4.020
- C-C: [CH2]S(=O)(=O)NCSC + C[CH]C; 3.905
- C-C: C[CH]CS(=O)(=O)NCSC + [CH3]; 3.771
- C-N: [CH2]SC + CC(C)CS([NH])(=O)=O; 3.527
- C-S: [CH3] + CC(C)CS(=O)(=O)NC[S]; 3.280
- C-S: CSCN[S](=O)=O + [CH2]C(C)C; 3.247
- N-S: CSC[NH] + CC(C)C[S](=O)=O; 3.187
- C-S: C[S] + [CH2]NS(=O)(=O)CC(C)C; 2.990

**CSCNS(=O)(=O)CC(F)(F)F**

- C-F: CSCNS(=O)(=O)C[C](F)F + [F]; 5.432
- C-H: CSCNS(=O)(=O)[CH]C(F)(F)F + [H]; 4.480
- N-H: CSC[N]S(=O)(=O)CC(F)(F)F + [H]; 4.442
- C-C: [CH2]S(=O)(=O)NCSC + F[C](F)F; 4.186
- C-H: [CH2]SCNS(=O)(=O)CC(F)(F)F + [H]; 4.133
- C-H: CS[CH]NS(=O)(=O)CC(F)(F)F + [H]; 4.015
- C-N: [CH2]SC + [NH]S(=O)(=O)CC(F)(F)F; 3.630
- N-S: CSC[NH] + O=[S](=O)CC(F)(F)F; 3.320
- C-S: [CH3] + O=S(=O)(CC(F)(F)F)NC[S]; 3.248
- C-S: CSCN[S](=O)=O + [CH2]C(F)(F)F; 3.082
- C-S: C[S] + [CH2]NS(=O)(=O)CC(F)(F)F; 2.996

**CSCNS(=O)(=O)CCN**

- N-H: CSC[N]S(=O)(=O)CCN + [H]; 4.381
- N-H: CSCNS(=O)(=O)CC[NH] + [H]; 4.366
- C-H: CSCNS(=O)(=O)[CH]CN + [H]; 4.335
- C-H: [CH2]SCNS(=O)(=O)CCN + [H]; 4.128
- C-H: CS[CH]NS(=O)(=O)CCN + [H]; 3.996
- C-H: CSCNS(=O)(=O)C[CH]N + [H]; 3.900
- C-N: [CH2]CS(=O)(=O)NCSC + [NH2]; 3.739
- C-C: [CH2]S(=O)(=O)NCSC + [CH2]N; 3.704
- C-N: [CH2]SC + [NH]S(=O)(=O)CCN; 3.541
- C-S: CSCN[S](=O)=O + [CH2]CN; 3.295
- C-S: [CH3] + NCCS(=O)(=O)NC[S]; 3.256
- N-S: CSC[NH] + NCC[S](=O)=O; 3.226
- C-S: C[S] + [CH2]NS(=O)(=O)CCN; 2.927

**CSCNS(=O)(=O)CCO**

- O-H: CSCNS(=O)(=O)CC[O] + [H]; 4.637
- C-H: CSCNS(=O)(=O)[CH]CO + [H]; 4.423
- N-H: CSC[N]S(=O)(=O)CCO + [H]; 4.415
- C-H: [CH2]SCNS(=O)(=O)CCO + [H]; 4.128
- C-O: [CH2]CS(=O)(=O)NCSC + [OH]; 4.109
- C-H: CSCNS(=O)(=O)C[CH]O + [H]; 4.030
- C-H: CS[CH]NS(=O)(=O)CCO + [H]; 3.942
- C-C: [CH2]S(=O)(=O)NCSC + [CH2]O; 3.890
- C-N: [CH2]SC + [NH]S(=O)(=O)CCO; 3.508
- C-S: CSCN[S](=O)=O + [CH2]CO; 3.292
- C-S: [CH3] + O=S(=O)(CCO)NC[S]; 3.262
- N-S: CSC[NH] + O=[S](=O)CCO; 3.211
- C-S: C[S] + [CH2]NS(=O)(=O)CCO; 2.975